# Geometry (computed, isolated molecules, Å, at the energy minimum)

34
C11H12BrF3N4O2S
N -3.433 -3.035 -4.684
C 2.793 1.221 1.076
C 1.433 1.040 1.723
H 1.481 0.550 -2.277
H 1.270 -0.017 1.940
C -0.377 -0.322 -0.411
H -0.444 1.675 -1.115
H 2.969 2.274 0.851
H -0.989 -0.962 1.579
O -2.604 -1.188 -3.886
H -2.729 -4.330 -3.118
C 1.540 1.071 4.075
Br -1.057 -3.375 -0.780
N -1.156 -0.654 -1.585
F 2.699 0.389 4.106
N -0.987 1.142 1.444
H -1.712 1.788 1.164
C 0.287 1.584 0.879
C -1.491 -1.829 -1.857
C -2.779 -3.335 -3.514
H 1.896 2.091 -1.533
C -2.274 -2.167 -3.041
F 0.572 0.165 4.238
S 2.918 0.237 -0.429
C 1.587 1.066 -1.322
C -1.256 -0.182 0.866
H 3.576 0.877 1.748
H 0.389 -1.086 -0.256
F 1.520 1.894 5.106
O 1.402 1.789 2.958
H 0.353 2.673 0.911
N -3.351 -1.806 -4.927
C 0.269 1.054 -0.564
H -2.313 -0.291 0.634

Structure: FC(F)(F)O[C@@H]1CSC[C@@H]2[C@H]1NC[C@H]2/N=C(\Br)c1cnno1

34
C11H12BrF3N4O2S
F -4.119 1.919 2.172
C 2.757 -0.168 -4.216
Br 3.243 2.383 -2.366
S -2.480 -1.795 0.079
H -2.429 1.062 0.431
H -0.107 1.511 0.591
H -0.342 -0.057 -1.215
C 1.634 -0.561 1.455
H -2.002 -1.244 2.375
C -0.684 -1.848 -0.076
H 1.859 -1.467 -0.525
H 0.537 0.683 2.707
H 1.790 -1.578 1.819
N 0.379 -0.019 2.000
H -0.465 -2.456 -0.953
C 2.276 -0.191 -2.944
N 2.087 0.639 -0.617
C -0.067 -0.464 -0.243
H -3.573 -0.627 1.820
N 1.591 -1.981 -4.055
O 1.542 -1.300 -2.794
C -1.891 0.579 1.247
C -0.417 0.503 0.893
H 2.505 0.036 1.723
C 1.459 -0.562 -0.070
H -0.276 -2.351 0.801
C 2.418 0.744 -1.823
H 3.373 0.553 -4.715
C -2.882 2.388 2.388
C -2.527 -0.758 1.554
F -2.646 3.282 1.417
O -1.963 1.422 2.431
N 2.296 -1.303 -4.836
F -2.877 3.028 3.544

Structure: FC(F)(F)O[C@@H]1CSC[C@H]2[C@@H]1NC[C@@H]2/N=C(/Br)c1cnno1

26
C11H12N2O
H -2.089 1.899 0.604
N 1.273 -0.759 2.074
C 2.347 -1.603 2.057
H 3.476 -2.773 3.422
H -2.662 3.066 -2.091
C -1.326 1.181 0.336
H 1.464 -1.437 -0.547
C 0.501 -0.292 0.992
C -2.936 2.059 -2.409
H -0.626 0.956 2.340
C -1.153 0.774 -0.993
C 0.697 -0.717 -0.313
N -0.175 -0.395 -2.632
C -0.504 0.649 1.309
C -1.804 1.106 -2.229
C -0.143 -0.166 -1.281
O 2.780 -2.136 1.052
H 1.024 -0.379 2.970
H -3.240 2.108 -3.454
H 2.274 -1.741 4.228
H -3.804 1.756 -1.822
C -1.176 0.372 -3.196
H 3.750 -1.036 3.557
H 0.426 -1.024 -3.127
C 2.990 -1.803 3.410
H -1.365 0.333 -4.255

Structure: CC(=O)Nc1ccc2c(C)c[nH]c2c1

26
C9H13NO2S
H 0.837 -1.685 2.151
O -1.331 0.929 3.005
C 0.786 -0.059 -2.566
C -1.328 1.165 -3.185
H 2.515 -1.168 -1.953
C 1.514 -0.856 -1.690
S -0.023 0.334 3.062
C -0.510 0.335 -2.237
H -0.691 1.799 -3.799
C 0.970 -1.270 -0.481
N -0.920 -1.285 1.070
H 1.223 0.258 -3.503
H -1.903 0.525 -3.855
C -0.165 -1.288 2.286
C -0.320 -0.868 -0.131
H -2.042 0.253 -0.738
C -1.045 -0.068 -1.016
H 1.544 -1.912 0.172
H -1.827 -0.863 1.209
H 2.015 0.786 1.965
H -2.031 1.798 -2.649
H 0.596 1.350 1.020
H -0.668 -1.874 3.056
O 0.635 0.147 4.322
H 1.124 2.248 2.476
C 1.043 1.269 2.008

Structure: Cc1cccc(NCS(C)(=O)=O)c1